# Calculated conformers (gas phase, atoms numbered as in the SMILES, hydrogens last, ±0.004 eV)

## C[C@H]1CCCc2cccc(OC(=O)[C@H]3C[C@@H](C(F)F)CO3)c21

conformer,shape,relative energy (eV)
1,C9-C10-O11-C12 -97°; C10-O11-C12-O13 0°; O11-C12-C14-C15 72°; C15-C16-C17-F18 174°,0.000
2,C9-C10-O11-C12 -96°; C10-O11-C12-O13 5°; O11-C12-C14-C15 -70°; C15-C16-C17-F18 -64°,0.013
3,C9-C10-O11-C12 67°; C10-O11-C12-O13 5°; O11-C12-C14-C15 68°; C15-C16-C17-F18 51°,0.020
4,C9-C10-O11-C12 67°; C10-O11-C12-O13 5°; O11-C12-C14-C15 -80°; C15-C16-C17-F18 176°,0.038
5,C9-C10-O11-C12 62°; C10-O11-C12-O13 4°; O11-C12-C14-C15 -111°; C15-C16-C17-F18 177°,0.065

## C[C@H]1CCCc2cccc(OC(=O)[C@@H]3C[C@H](C(F)F)CO3)c21

conformer,shape,relative energy (eV)
1,C9-C10-O11-C12 -96°; C10-O11-C12-O13 -3°; O11-C12-C14-C15 -91°; C15-C16-C17-F18 62°,0.000
2,C9-C10-O11-C12 -95°; C10-O11-C12-O13 -3°; O11-C12-C14-C15 127°; C15-C16-C17-F18 -176°,0.049
3,C9-C10-O11-C12 68°; C10-O11-C12-O13 4°; O11-C12-C14-C15 -73°; C15-C16-C17-F18 -175°,0.072
4,C9-C10-O11-C12 67°; C10-O11-C12-O13 6°; O11-C12-C14-C15 -83°; C15-C16-C17-F18 178°,0.111

## C[C@H]1CCCc2cccc(OC(=O)[C@@H]3C[C@@H](C(F)F)CO3)c21

conformer,shape,relative energy (eV)
1,C9-C10-O11-C12 70°; C10-O11-C12-O13 1°; O11-C12-C14-C15 -80°; C15-C16-C17-F18 -62°,0.000
2,C9-C10-O11-C12 71°; C10-O11-C12-O13 2°; O11-C12-C14-C15 -80°; C15-C16-C17-F18 57°,0.018
3,C9-C10-O11-C12 65°; C10-O11-C12-O13 -1°; O11-C12-C14-C15 73°; C15-C16-C17-F18 -63°,0.032
4,C9-C10-O11-C12 -101°; C10-O11-C12-O13 5°; O11-C12-C14-C15 -172°; C15-C16-C17-F18 -64°,0.050
5,C9-C10-O11-C12 -99°; C10-O11-C12-O13 -1°; O11-C12-C14-C15 -76°; C15-C16-C17-F18 -179°,0.065

## C[C@H]1CCCc2csnc21

conformer,shape,relative energy (eV)
1,differs in other angles,0.000
2,differs in other angles,0.026

## C[C@H]1CCCc2nncnc2[C@H]1C(C)(C)C

conformer,shape,relative energy (eV)
1,C11-C12-C13-C14 75°,0.000
2,C11-C12-C13-C14 -174°,0.182
3,C11-C12-C13-C14 53°,0.230
4,C11-C12-C13-C14 103°,0.260
5,C11-C12-C13-C14 -65°,0.332

## C[C@H]1CCCc2nncnc2[C@@H]1C(C)(C)C

conformer,shape,relative energy (eV)
1,C11-C12-C13-C14 65°,0.000
2,C11-C12-C13-C14 154°,0.152
3,C11-C12-C13-C14 164°,0.197